Conformers, computed (isolated molecules, atoms numbered as in the SMILES, hydrogens last, from a machine-learned potential, ±0.1 kcal/mol):

**CC[C@H]1C=CCC[C@@H]1C(=O)O**

conformer: shape | relative energy (kcal/mol)
- 1: C1-C2-C3-C4 69°; C7-C8-C9-O10 -96°; C8-C9-O11-H25 -177° | 0.00
- 2: C1-C2-C3-C4 -61°; C7-C8-C9-O10 -94°; C8-C9-O11-H25 -177° | 0.19
- 3: C1-C2-C3-C4 69°; C7-C8-C9-O10 114°; C8-C9-O11-H25 179° | 0.74
- 4: C1-C2-C3-C4 167°; C7-C8-C9-O10 9°; C8-C9-O11-H25 -178° | 1.14
- 5: C1-C2-C3-C4 57°; C7-C8-C9-O10 -133°; C8-C9-O11-H25 178° | 1.19

**CC[C@H]1C=CCC[C@@H]1C(C)=O**

- 1: C1-C2-C3-C4 69°; C7-C8-C9-C10 92° | 0.00
- 2: C1-C2-C3-C4 -63°; C7-C8-C9-C10 90° | 0.19
- 3: C1-C2-C3-C4 175°; C7-C8-C9-C10 92° | 0.31
- 4: C1-C2-C3-C4 -64°; C7-C8-C9-C10 -46° | 0.96
- 5: C1-C2-C3-C4 -67°; C7-C8-C9-C10 163° | 2.89

**CC[C@H]1C=CCC[C@H]1CC#N**

- 1: C1-C2-C3-C4 72°; C7-C8-C9-C10 -54° | 0.00
- 2: C1-C2-C3-C4 57°; C7-C8-C9-C10 178° | 0.07
- 3: C1-C2-C3-C4 169°; C7-C8-C9-C10 -155° | 0.91
- 4: C1-C2-C3-C4 -64°; C7-C8-C9-C10 -176° | 1.34
- 5: C1-C2-C3-C4 55°; C7-C8-C9-C10 46° | 1.39

**CC[C@H]1C=CCC[C@@H]1CC#N**

- 1: C1-C2-C3-C4 60°; C7-C8-C9-C10 55° | 0.00
- 2: C1-C2-C3-C4 60°; C7-C8-C9-C10 171° | 0.17
- 3: C1-C2-C3-C4 67°; C7-C8-C9-C10 -63° | 0.22
- 4: C1-C2-C3-C4 69°; C7-C8-C9-C10 64° | 0.34
- 5: C1-C2-C3-C4 -65°; C7-C8-C9-C10 157° | 1.10

**CC[C@H]1C=CCC[C@@H]1CC(=O)O**

- 1: C1-C2-C3-C4 165°; C7-C8-C9-C10 164°; C8-C9-C10-O11 -12°; C9-C10-O12-H28 178° | 0.00
- 2: C1-C2-C3-C4 -66°; C7-C8-C9-C10 69°; C8-C9-C10-O11 21°; C9-C10-O12-H28 -177° | 0.03
- 3: C1-C2-C3-C4 58°; C7-C8-C9-C10 165°; C8-C9-C10-O11 -9°; C9-C10-O12-H28 179° | 0.03
- 4: C1-C2-C3-C4 69°; C7-C8-C9-C10 71°; C8-C9-C10-O11 18°; C9-C10-O12-H28 -178° | 0.24
- 5: C1-C2-C3-C4 58°; C7-C8-C9-C10 54°; C8-C9-C10-O11 -109°; C9-C10-O12-H28 -179° | 0.39

**CC[C@H]1C=CCC[C@H]1Cl**

- 1: C1-C2-C3-C4 177° | 0.00
- 2: C1-C2-C3-C4 70° | 0.80
- 3: C1-C2-C3-C4 61° | 1.06
- 4: C1-C2-C3-C4 -67° | 2.17
- 5: C1-C2-C3-C4 135° | 2.62